**Bond dissociation enthalpies, calculated (isolated molecules, 298.15 K, some bonds left out, machine-learned potential, ±0.5 kcal/mol)**

N#CC1CC(Cl)CCC1=O

bond,radicals formed,bond dissociation enthalpy (kcal/mol)
C-C,[C]#N + O=C1[CH]CC(Cl)CC1,108.9
C-H,N#CC1CC(Cl)[CH]CC1=O + [H],100.4
C-H,N#CC1[CH]C(Cl)CCC1=O + [H],99.5
C-H,N#CC1C[C](Cl)CCC1=O + [H],97.4
C-H,N#CC1CC(Cl)C[CH]C1=O + [H],92.6
C-H,N#C[C]1CC(Cl)CCC1=O + [H],87.2
C-Cl,N#CC1C[CH]CCC1=O + [Cl],84.7

OCC1CCCCC1

bond,radicals formed,bond dissociation enthalpy (kcal/mol)
O-H,[O]CC1CCCCC1 + [H],104.4
C-H,OCC1[CH]CCCC1 + [H],99.2
C-H,OCC1CC[CH]CC1 + [H],99.0
C-H,OCC1C[CH]CCC1 + [H],99.0
C-H,OC[C]1CCCCC1 + [H],97.5
C-H,O[CH]C1CCCCC1 + [H],95.2
C-O,[OH] + [CH2]C1CCCCC1,94.1
C-C,[CH2]O + [CH]1CCCCC1,85.9

CC(=O)OOC(=O)Cc1ccc(N)cc1

bond,radicals formed,bond dissociation enthalpy (kcal/mol)
C-H,CC(=O)OOC(=O)Cc1c[c]c(N)cc1 + [H],113.4
C-H,CC(=O)OOC(=O)Cc1[c]cc(N)cc1 + [H],112.6
C-N,CC(=O)OOC(=O)Cc1cc[c]cc1 + [NH2],104.3
C-C,[CH2]C(=O)OOC(C)=O + Nc1cc[c]cc1,100.0
C-H,[CH2]C(=O)OOC(=O)Cc1ccc(N)cc1 + [H],99.4
N-H,CC(=O)OOC(=O)Cc1ccc([NH])cc1 + [H],90.9
C-O,C[C]=O + Nc1ccc(CC(=O)O[O])cc1,85.7
C-O,CC(=O)O[O] + Nc1ccc(C[C]=O)cc1,85.3
C-H,CC(=O)OOC(=O)[CH]c1ccc(N)cc1 + [H],84.2
O-O,CC([O])=O + Nc1ccc(CC([O])=O)cc1,34.4

Nc1nc(=O)[nH]cc1-c1ccco1

bond,radicals formed,bond dissociation enthalpy (kcal/mol)
C-C,Nc1[c]c[nH]c(=O)n1 + [c]1ccco1,130.4
C-H,Nc1nc(=O)[nH]cc1-c1cc[c]o1 + [H],120.2
C-H,Nc1nc(=O)[nH]cc1-c1c[c]co1 + [H],119.9
C-H,Nc1nc(=O)[nH]cc1-c1[c]cco1 + [H],118.8
C-H,Nc1nc(=O)[nH][c]c1-c1ccco1 + [H],112.5
C-N,[NH2] + O=c1n[c]c(-c2ccco2)c[nH]1,106.3
N-H,[NH]c1nc(=O)[nH]cc1-c1ccco1 + [H],105.4
N-H,NC1=NC(=O)[N]C=C1c1ccco1 + [H],94.6

COC(=O)c1cnc(N)nc1

bond,radicals formed,bond dissociation enthalpy (kcal/mol)
C-N,COC(=O)c1cn[c]nc1 + [NH2],113.6
C-C,CO[C]=O + Nc1nc[c]cn1,111.3
C-H,COC(=O)c1[c]nc(N)nc1 + [H],107.5
N-H,COC(=O)c1cnc([NH])nc1 + [H],106.1
C-O,C[O] + Nc1ncc([C]=O)cn1,100.5
C-H,[CH2]OC(=O)c1cnc(N)nc1 + [H],99.3
C-O,[CH3] + Nc1ncc(C([O])=O)cn1,88.5

CS(=O)(=O)C=CC=O

bond,radicals formed,bond dissociation enthalpy (kcal/mol)
C-H,CS(=O)(=O)[C]=CC=O + [H],110.9
C-H,CS(=O)(=O)C=[C]C=O + [H],108.0
C-H,[CH2]S(=O)(=O)C=CC=O + [H],104.2
C-C,[CH]=CS(C)(=O)=O + [CH]=O,93.8
C-H,CS(=O)(=O)C=C[C]=O + [H],84.9
C-S,C[S](=O)=O + [CH]=CC=O,78.2
C-S,[CH3] + O=CC=C[S](=O)=O,72.5

COC(=O)CCc1cccc(C2CC2)c1

bond,radicals formed,bond dissociation enthalpy (kcal/mol)
C-H,COC(=O)CCc1[c]ccc(C2CC2)c1 + [H],112.8
C-C,COC(=O)CCc1c[c]ccc1 + [CH]1CC1,112.5
C-H,COC(=O)CCc1[c]c(C2CC2)ccc1 + [H],112.4
C-H,COC(=O)CCc1cc[c]c(C2CC2)c1 + [H],112.3
C-H,COC(=O)CCc1c[c]cc(C2CC2)c1 + [H],112.0
C-H,COC(=O)CCc1cccc(C2[CH]C2)c1 + [H],108.2
C-C,[CH2]CC(=O)OC + [c]1cccc(C2CC2)c1,103.1
C-O,C[O] + O=[C]CCc1cccc(C2CC2)c1,100.3
C-H,[CH2]OC(=O)CCc1cccc(C2CC2)c1 + [H],99.8
C-H,COC(=O)CCc1cccc([C]2CC2)c1 + [H],97.9
C-H,COC(=O)[CH]Cc1cccc(C2CC2)c1 + [H],95.2
C-C,CO[C]=O + [CH2]Cc1cccc(C2CC2)c1,94.7
C-H,COC(=O)C[CH]c1cccc(C2CC2)c1 + [H],89.5
C-O,[CH3] + [O]C(=O)CCc1cccc(C2CC2)c1,87.4
C-C,[CH2]C(=O)OC + [CH2]c1cccc(C2CC2)c1,74.4

C1CCC2SC2C1

bond,radicals formed,bond dissociation enthalpy (kcal/mol)
C-H,C1CCC2S[C]2C1 + [H],98.7
C-H,[CH]1CCC2SC2C1 + [H],96.8